Electron affinities of radicals (calculated, gas phase, 298.15 K, machine-learned potential, ±3 kJ/mol)

| radical | anion | electron affinity (kJ/mol) |
| --- | --- | --- |
| [NH]C(C(=O)NCC(F)(F)F)c1ccc(F)cc1 | [NH-]C(C(=O)NCC(F)(F)F)c1ccc(F)cc1 | 206 |
| N[C](C(=O)NCC(F)(F)F)c1ccc(F)cc1 | N[C-](C(=O)NCC(F)(F)F)c1ccc(F)cc1 | 176 |
| NC(C(=O)[N]CC(F)(F)F)c1ccc(F)cc1 | NC(C(=O)[N-]CC(F)(F)F)c1ccc(F)cc1 | 354 |
| [NH]C(C(=O)NCC1CC1)C(F)(F)F | [NH-]C(C(=O)NCC1CC1)C(F)(F)F | 207 |
| N[C](C(=O)NCC1CC1)C(F)(F)F | N[C-](C(=O)NCC1CC1)C(F)(F)F | 182 |
| NC(C(=O)[N]CC1CC1)C(F)(F)F | NC(C(=O)[N-]CC1CC1)C(F)(F)F | 318 |
| [NH]C(C(=O)NCC1CC1)C1CC1 | [NH-]C(C(=O)NCC1CC1)C1CC1 | 164 |
| N[C](C(=O)NCC1CC1)C1CC1 | N[C-](C(=O)NCC1CC1)C1CC1 | 84 |
| NC(C(=O)[N]CC1CC1)C1CC1 | NC(C(=O)[N-]CC1CC1)C1CC1 | 281 |
| [NH]C(C(=O)NCC1CC1)c1ccc([N+](=O)[O-])cc1 | [NH-]C(C(=O)NCC1CC1)c1ccc([N+](=O)[O-])cc1 | 222 |
| N[C](C(=O)NCC1CC1)c1ccc([N+](=O)[O-])cc1 | N[C-](C(=O)NCC1CC1)c1ccc([N+](=O)[O-])cc1 | 208 |
| NC(C(=O)[N]CC1CC1)c1ccc([N+](=O)[O-])cc1 | NC(C(=O)[N-]CC1CC1)c1ccc([N+](=O)[O-])cc1 | 324 |
| [NH]C(C(=O)NCC1CO1)c1ccc(Cl)cc1 | [NH-]C(C(=O)NCC1CO1)c1ccc(Cl)cc1 | 200 |
| N[C](C(=O)NCC1CO1)c1ccc(Cl)cc1 | N[C-](C(=O)NCC1CO1)c1ccc(Cl)cc1 | 155 |
| NC(C(=O)[N]CC1CO1)c1ccc(Cl)cc1 | NC(C(=O)[N-]CC1CO1)c1ccc(Cl)cc1 | 323 |
| N[C](C(=O)NCC=O)C1CC1 | N[C-](C(=O)NCC=O)C1CC1 | 111 |
| NC(C(=O)[N]CC=O)C1CC1 | NC(C(=O)[N-]CC=O)C1CC1 | 323 |
| NC(C(=O)N[CH]C=O)C1CC1 | NC(C(=O)N[CH-]C=O)C1CC1 | 182 |
| NC(C(=O)[N]CC=O)[N+](=O)[O-] | NC(C(=O)[N-]CC=O)[N+](=O)[O-] | 373 |
| NC(C(=O)N[CH]C=O)[N+](=O)[O-] | NC(C(=O)N[CH-]C=O)[N+](=O)[O-] | 219 |
| N[C](C(=O)NCCCO)c1ccc(Cl)cc1 | N[C-](C(=O)NCCCO)c1ccc(Cl)cc1 | 185 |
| NC(C(=O)[N]CCCO)c1ccc(Cl)cc1 | NC(C(=O)[N-]CCCO)c1ccc(Cl)cc1 | 348 |
| NC(C(=O)NCCC[O])c1ccc(Cl)cc1 | NC(C(=O)NCCC[O-])c1ccc(Cl)cc1 | 280 |